Calculated positions (Å), relaxed positions (Å), forces (eV/Å, ±0.009) and work on the way back, half of force times distance (eV), a distorted molecule. Atoms in the order of the SMILES, hydrogens last

**N#C/C(O)=C/C(=O)CCCl**

N1: at (0.218, -3.304, 3.309); relaxed (0.179, -3.324, 3.297); force (-0.324, 0.545, -0.907); work (0.006)
C2: at (-0.120, -2.689, 2.377); relaxed (-0.135, -2.688, 2.383); force (0.416, -1.009, 1.574); work (0.001)
C3: at (-0.489, -1.881, 1.277); relaxed (-0.497, -1.875, 1.248); force (-1.795, -0.462, -2.051); work (0.036)
O4: at (-1.560, -2.346, 0.544); relaxed (-1.548, -2.317, 0.575); force (1.218, 0.752, 0.889); work (0.032)
C5: at (0.208, -0.780, 0.948); relaxed (0.213, -0.761, 0.944); force (-0.282, 0.326, -0.266); work (0.003)
C6: at (-0.179, 0.038, -0.187); relaxed (-0.166, 0.045, -0.206); force (0.101, 1.096, -0.837); work (0.012)
O7: at (-1.144, -0.240, -0.893); relaxed (-1.129, -0.260, -0.914); force (-0.305, -0.313, -0.042); work (0.001)
C8: at (0.645, 1.296, -0.538); relaxed (0.660, 1.268, -0.505); force (0.376, -1.241, 2.433); work (0.060)
C9: at (0.171, 2.028, -1.725); relaxed (0.163, 2.008, -1.725); force (-1.075, -0.248, -0.685); work (0.007)
Cl10: at (1.164, 3.434, -2.026); relaxed (1.185, 3.439, -2.023); force (0.456, 0.566, -0.155); work (0.006)
H11: at (-1.697, -1.668, -0.177); relaxed (-1.678, -1.671, -0.162); force (0.198, -0.301, 0.411); work (0.005)
H12: at (1.020, -0.485, 1.553); relaxed (1.056, -0.484, 1.557); force (0.739, 0.235, 0.505); work (0.014)
H13: at (0.613, 1.945, 0.372); relaxed (0.647, 1.917, 0.373); force (0.143, -0.350, -0.614); work (0.007)
H14: at (1.678, 0.923, -0.610); relaxed (1.699, 0.960, -0.637); force (-0.098, 0.410, -0.187); work (0.009)
H15: at (0.182, 1.397, -2.611); relaxed (0.205, 1.388, -2.614); force (0.041, 0.082, -0.011); work (0.000)
H16: at (-0.854, 2.376, -1.579); relaxed (-0.855, 2.359, -1.591); force (0.191, -0.086, -0.056); work (0.001)

Sum of the work: 0.202 eV. Energy above the relaxed shape: 0.204 eV